Conformers of Nc1cccc2cnc(S(=O)(=O)[C@@H]3OCO[C@@H]4CCCC[C@H]34)nc12, calculated (isolated molecules, atoms numbered as in the SMILES, hydrogens last, ±0.004 eV):

conformer: shape | energy above the lowest (eV)
1: H25-N1-C2-C3 24°; N8-C9-S10-O11 -162°; C9-S10-C13-O14 -63°; S10 on C13 equatorial; C18 on C17 equatorial; C21 on C22 axial; O16 on C17 axial; C13 on C22 equatorial | 0.000
2: H25-N1-C2-C3 -25°; N8-C9-S10-O11 -157°; C9-S10-C13-O14 -65°; S10 on C13 equatorial; C18 on C17 equatorial; C21 on C22 axial; O16 on C17 axial; C13 on C22 equatorial | 0.004
3: H25-N1-C2-C3 163°; N8-C9-S10-O11 17°; C9-S10-C13-O14 -63°; S10 on C13 equatorial; C18 on C17 equatorial; C21 on C22 axial; O16 on C17 axial; C13 on C22 equatorial | 0.063
4: H25-N1-C2-C3 -168°; N8-C9-S10-O11 19°; C9-S10-C13-O14 -65°; S10 on C13 equatorial; C18 on C17 equatorial; C21 on C22 axial; O16 on C17 axial; C13 on C22 equatorial | 0.087
5: H25-N1-C2-C3 -27°; N8-C9-S10-O11 159°; C9-S10-C13-O14 34°; S10 on C13 equatorial; C18 on C17 equatorial; C21 on C22 axial; O16 on C17 axial; C13 on C22 equatorial | 0.119